**Geometry and vibrations (calculated, gas phase, Å, at the energy minimum)**

OB(O)[C@@H]1N[C@H]1[SiH3], C2H8BNO2Si:

15
OB(O)[C@@H]1N[C@H]1[SiH3] C2H8BNO2Si
O -1.9407 1.5290 -1.5316
B -0.8340 1.5308 -0.7433
O 0.0618 2.5510 -0.8009
C -0.5535 0.3335 0.2242
N 0.6455 0.5526 1.0649
C 0.7023 -0.4650 -0.0034
Si 0.6878 -2.2679 0.4437
H -1.9824 2.3099 -2.0875
H 0.7338 2.4061 -0.1221
H -1.3750 -0.2129 0.6738
H 0.5216 0.1056 1.9669
H 1.3222 -0.1488 -0.8356
H 2.0471 -2.7597 0.7414
H 0.1148 -3.0791 -0.6467
H -0.1514 -2.3851 1.6561

Harmonic vibrations (cm^-1): 83, 107, 137, 166, 222, 281, 387, 516, 547, 593, 647, 673, 720, 770, 808, 848, 903, 942, 955, 972, 1019, 1028, 1077, 1088, 1154, 1186, 1237, 1310, 1337, 1433, 1487, 2238, 2256, 2261, 3125, 3140, 3497, 3745, 3858
Zero-point energy: 69.7 kcal/mol
Entropy at 298.15 K (vibrations below 60 cm^-1 counted as 60): 376.3 J/(mol K)
Rotational constants (GHz): 4.742, 1.092, 0.967

C(=N/c1ncnc2cncnc12)/[C@@H]1CN[C@@H]2SCC[C@H]2C1, C14H16N6S:

37
C(=N/c1ncnc2cncnc12)/[C@@H]1CN[C@@H]2SCC[C@H]2C1 C14H16N6S
C 1.4532 -0.0196 0.3125
N 1.7995 -1.1817 -0.0667
C 1.0781 -1.9073 -0.9932
N 0.3021 -2.8853 -0.5799
C -0.2793 -3.6646 -1.5287
N -0.1646 -3.5772 -2.8308
C 0.6209 -2.5529 -3.2620
C 0.8115 -2.3166 -4.6454
N 1.5375 -1.3178 -5.0874
C 2.1001 -0.5130 -4.1458
N 2.0124 -0.6273 -2.8420
C 1.2682 -1.6692 -2.3950
C 0.2123 0.7164 -0.1165
C 0.4347 2.2259 -0.0006
N 0.5792 2.6029 1.4063
C -0.6580 2.3001 2.1012
S -0.6952 2.8398 3.8354
C -1.6008 1.3406 4.3834
C -1.9965 0.5763 3.1176
C -0.8533 0.7947 2.1455
C -1.0016 0.2717 0.7269
H 2.1041 0.4807 1.0244
H -0.9113 -4.4544 -1.1455
H 0.3429 -2.9758 -5.3661
H 2.6857 0.3120 -4.5277
H 0.0210 0.4733 -1.1640
H -0.4116 2.7370 -0.4821
H 1.3431 2.5088 -0.5327
H 0.8014 3.5869 1.4790
H -1.5197 2.7512 1.5848
H -2.4595 1.6439 4.9759
H -0.9358 0.7448 5.0049
H -2.1627 -0.4788 3.3347
H -2.9200 0.9868 2.7028
H 0.0576 0.3788 2.5888
H -1.9100 0.6850 0.2781
H -1.0856 -0.8160 0.7098

Harmonic vibrations (cm^-1): 17, 24, 45, 60, 77, 114, 142, 173, 200, 220, 249, 285, 306, 361, 364, 388, 421, 446, 453, 471, 492, 494, 508, 527, 553, 591, 625, 655, 686, 694, 729, 741, 805, 814, 847, 849, 856, 882, 897, 911, 938, 946, 951, 979, 987, 991, 1010, 1017, 1037, 1076, 1092, 1103, 1108, 1130, 1136, 1154, 1170, 1181, 1195, 1223, 1227, 1247, 1277, 1282, 1292, 1294, 1316, 1323, 1337, 1351, 1358, 1364, 1378, 1396, 1406, 1412, 1420, 1439, 1473, 1478, 1478, 1490, 1495, 1506, 1507, 1590, 1601, 1635, 1738, 2931, 2958, 3018, 3028, 3043, 3059, 3072, 3084, 3086, 3099, 3133, 3139, 3178, 3192, 3198, 3533
Zero-point energy: 187.6 kcal/mol
Entropy at 298.15 K (vibrations below 60 cm^-1 counted as 60): 551.0 J/(mol K)
Rotational constants (GHz): 0.736, 0.142, 0.128

C(=N/c1ncnc2cncnc12)/[C@@H]1CN[C@H]2SCC[C@@H]2C1, C14H16N6S:

37
C(=N/c1ncnc2cncnc12)/[C@@H]1CN[C@H]2SCC[C@@H]2C1 C14H16N6S
C 0.1863 0.8628 2.0286
N 0.0504 -0.0877 2.8599
C -0.1582 -1.3930 2.4538
N -1.3491 -1.9237 2.6153
C -1.4912 -3.2413 2.3163
N -0.5779 -4.0776 1.8884
C 0.6530 -3.5273 1.7072
C 1.7309 -4.3058 1.2186
N 2.9182 -3.7924 1.0036
C 3.0644 -2.4669 1.2720
N 2.1561 -1.6405 1.7337
C 0.9336 -2.1826 1.9630
C 0.0951 0.7983 0.5379
C 1.3965 1.3531 -0.0777
N 1.3747 1.4781 -1.5325
C 0.2006 2.2194 -1.9359
S 0.0459 2.3888 -3.7387
C -1.7857 2.3310 -3.6848
C -2.1906 2.3796 -2.2078
C -1.1140 1.6043 -1.4744
C -1.1349 1.5817 0.0440
H 0.3789 1.8476 2.4540
H -2.4885 -3.6357 2.4573
H 1.5746 -5.3576 1.0118
H 4.0470 -2.0588 1.0788
H -0.0180 -0.2446 0.2282
H 2.2313 0.7170 0.2113
H 1.5837 2.3493 0.3355
H 1.3583 0.5629 -1.9699
H 0.2937 3.2176 -1.4953
H -2.1826 3.1681 -4.2526
H -2.1193 1.4046 -4.1480
H -2.2034 3.4140 -1.8563
H -3.1867 1.9613 -2.0621
H -1.1273 0.5697 -1.8403
H -2.0463 1.1199 0.4279
H -1.0994 2.6065 0.4291

Harmonic vibrations (cm^-1): 22, 26, 32, 74, 82, 113, 123, 172, 211, 228, 242, 265, 307, 348, 359, 387, 418, 432, 451, 471, 494, 502, 505, 519, 550, 585, 608, 638, 663, 697, 728, 740, 765, 835, 847, 851, 857, 888, 895, 900, 924, 946, 949, 983, 992, 1010, 1011, 1036, 1062, 1090, 1091, 1101, 1111, 1130, 1135, 1154, 1171, 1180, 1192, 1218, 1224, 1246, 1277, 1293, 1295, 1309, 1316, 1320, 1331, 1345, 1363, 1374, 1383, 1395, 1397, 1405, 1411, 1443, 1475, 1478, 1480, 1488, 1494, 1498, 1507, 1591, 1601, 1636, 1739, 2992, 3010, 3017, 3021, 3040, 3041, 3071, 3076, 3095, 3097, 3110, 3132, 3179, 3193, 3197, 3496
Zero-point energy: 187.6 kcal/mol
Entropy at 298.15 K (vibrations below 60 cm^-1 counted as 60): 551.5 J/(mol K)
Rotational constants (GHz): 0.539, 0.155, 0.145

C/N=C(/CSC)OC, C5H11NOS:

19
C/N=C(/CSC)OC C5H11NOS
C -1.1364 0.4179 2.2661
N -0.2990 0.9203 1.1861
C 0.3394 0.0593 0.5085
C 1.1740 0.5106 -0.6509
S 0.3491 0.2323 -2.2425
C -1.0148 1.3931 -2.0649
O 0.2239 -1.2658 0.7857
C 1.0560 -2.1979 0.1038
H -1.5883 1.2618 2.7783
H -0.5583 -0.1662 2.9838
H -1.9283 -0.2286 1.8829
H 2.1242 -0.0152 -0.7133
H 1.3655 1.5726 -0.5263
H -1.6129 1.1573 -1.1890
H -1.6212 1.2960 -2.9620
H -0.6410 2.4114 -1.9873
H 0.7686 -3.1739 0.4807
H 2.1075 -2.0246 0.3316
H 0.8923 -2.1604 -0.9714

Harmonic vibrations (cm^-1): 49, 86, 95, 127, 134, 166, 220, 232, 240, 320, 363, 455, 595, 680, 730, 776, 802, 872, 983, 997, 1066, 1095, 1109, 1161, 1180, 1196, 1223, 1258, 1324, 1362, 1440, 1460, 1470, 1482, 1488, 1494, 1509, 1513, 1520, 1725, 3024, 3040, 3050, 3086, 3087, 3120, 3136, 3142, 3149, 3154, 3158
Zero-point energy: 100.3 kcal/mol
Entropy at 298.15 K (vibrations below 60 cm^-1 counted as 60): 423.1 J/(mol K)
Rotational constants (GHz): 2.208, 1.291, 0.931

C/N=C(\CSC)OC, C5H11NOS:

19
C/N=C(\CSC)OC C5H11NOS
C 2.0713 -0.7752 -1.1124
N 0.6181 -0.8002 -1.1490
C -0.0068 0.1585 -0.6096
C 0.5483 1.3626 0.0946
S 1.0574 1.0013 1.7945
C -0.5342 0.5370 2.4961
O -1.3591 0.1870 -0.5925
C -1.9984 -0.9319 -1.2027
H 2.4484 -1.6302 -1.6657
H 2.4436 -0.8324 -0.0883
H 2.4798 0.1283 -1.5727
H 1.4491 1.7124 -0.4061
H -0.1897 2.1618 0.0967
H -0.3614 0.3529 3.5538
H -0.9195 -0.3669 2.0317
H -1.2543 1.3443 2.3835
H -3.0620 -0.7604 -1.0777
H -1.6935 -1.8568 -0.7178
H -1.7369 -0.9923 -2.2565

Harmonic vibrations (cm^-1): 28, 54, 80, 126, 183, 189, 198, 252, 280, 294, 342, 465, 582, 676, 730, 792, 832, 873, 980, 996, 1063, 1097, 1115, 1159, 1185, 1185, 1227, 1263, 1341, 1363, 1442, 1462, 1474, 1479, 1487, 1489, 1502, 1510, 1520, 1731, 3013, 3048, 3056, 3074, 3080, 3130, 3134, 3135, 3141, 3149, 3167
Zero-point energy: 100.3 kcal/mol
Entropy at 298.15 K (vibrations below 60 cm^-1 counted as 60): 424.0 J/(mol K)
Rotational constants (GHz): 2.143, 1.322, 0.941

Cc1ccc(ON=O)cc1, C7H7NO2:

17
Cc1ccc(ON=O)cc1 C7H7NO2
C -1.0257 -0.5332 -2.5338
C -0.4169 -0.2718 -1.1854
C 0.4156 -1.2151 -0.5823
C 1.0001 -0.9737 0.6537
C 0.7607 0.2351 1.2906
O 1.3910 0.4610 2.5033
N 0.4214 0.8937 3.5102
O 0.9623 1.1263 4.5125
C -0.0540 1.1970 0.7122
C -0.6447 0.9301 -0.5177
H -1.2332 -1.5927 -2.6712
H -0.3494 -0.2226 -3.3311
H -1.9568 0.0165 -2.6567
H 0.6017 -2.1571 -1.0810
H 1.6360 -1.7063 1.1289
H -0.2205 2.1379 1.2158
H -1.2875 1.6750 -0.9680

Harmonic vibrations (cm^-1): 19, 55, 103, 146, 205, 309, 348, 379, 420, 456, 532, 558, 649, 712, 724, 807, 836, 840, 917, 956, 978, 1010, 1038, 1066, 1123, 1187, 1243, 1246, 1318, 1334, 1419, 1442, 1497, 1504, 1546, 1636, 1658, 1737, 3040, 3108, 3131, 3180, 3180, 3209, 3210
Zero-point energy: 80.1 kcal/mol
Entropy at 298.15 K (vibrations below 60 cm^-1 counted as 60): 401.9 J/(mol K)
Rotational constants (GHz): 4.660, 0.681, 0.611